# Isomers, calculated (isolated molecules, 298.15 K, from a machine-learned potential, ±1.3 kJ/mol)

## C3H8BrNO2S

isomer,ΔH relative to the lowest isomer listed (kJ/mol)
CS(=O)(=O)C[C@@H](N)Br,0
CCS(=O)(=O)NCBr,0
CCNS(=O)(=O)CBr,24
CS(=O)(=O)CNCBr,32

## C11H16N2

isomer,ΔH relative to the lowest isomer listed (kJ/mol)
CN(C)C/C=C/c1cccc(N)c1,0
CN(C)C/C=C\c1cccc(N)c1,7